# Calculated bonds broken and formed (isolated molecules, 298.15 K, bond dissociation enthalpies in kcal/mol, machine-learned potential, ±0.6 kcal/mol)

NCC(=O)Nc1cccc(Cl)c1 + CCl → C + NCC(=O)Nc1ccc(Cl)c(Cl)c1
Broken: H-C in NCC(=O)Nc1cccc(Cl)c1 115.1, C-Cl in CCl 83.6
Formed: H-C in C 104.7, C-Cl in NCC(=O)Nc1ccc(Cl)c(Cl)c1 97.0
ΔH = 198.7 - 201.7 = -3.0 kcal/mol